Relaxed molecules, calculated positions (Å). Atoms in the order of the SMILES, hydrogens last

atom x y z
O1 -0.295 0.362 3.109
C2 -0.036 -0.170 1.885
O3 -0.664 -1.382 1.778
Br4 1.965 -0.484 1.715
C5 -0.434 0.846 0.825
C6 -0.120 0.433 -0.563
C7 0.585 1.001 -1.567
C8 0.520 0.094 -2.676
C9 -0.216 -0.959 -2.260
O10 -0.625 -0.774 -0.971
H11 -0.189 -0.338 3.762
H12 -0.588 -1.689 0.866
H13 0.073 1.784 1.040
H14 -1.509 0.995 0.954
H15 1.102 1.943 -1.520
H16 0.965 0.214 -3.648
H17 -0.533 -1.873 -2.726

SMILES: OC(O)(Br)Cc1ccco1

atom x y z
C1 0.830 -1.832 1.910
S2 0.020 -0.261 2.240
O3 -1.402 -0.422 1.821
C4 0.915 0.689 1.036
C5 0.519 1.045 -0.189
C6 -0.730 0.616 -0.921
O7 -1.014 -0.757 -0.774
C8 -0.580 0.825 -2.418
Cl9 -0.382 2.551 -2.817
H10 0.399 -2.558 2.595
H11 1.897 -1.723 2.094
H12 0.638 -2.100 0.873
H13 1.848 1.061 1.443
H14 1.172 1.725 -0.726
H15 -1.569 1.225 -0.571
H16 -1.381 -0.852 0.125
H17 -1.472 0.471 -2.922
H18 0.290 0.296 -2.798

SMILES: C[S@](=O)/C=C\[C@H](O)CCl